Conformers of C/C=C/[C@@]1(COC=O)C[C@](Br)(CCl)S[C@H]1OCC, computed (gas phase, atoms numbered as in the SMILES, hydrogens last, machine-learned potential, ±0.1 kcal/mol)

conformer	shape	energy above the lowest (kcal/mol)
1	C2-C3-C4-C5 -4°; C3-C4-C5-O6 72°; C4-C5-O6-C7 144°; C5-O6-C7-O8 0°; C9-C10-C12-Cl13 56°	0.00
2	C2-C3-C4-C5 -98°; C3-C4-C5-O6 67°; C4-C5-O6-C7 -109°; C5-O6-C7-O8 -3°; C9-C10-C12-Cl13 -61°	1.63
3	C2-C3-C4-C5 -64°; C3-C4-C5-O6 -54°; C4-C5-O6-C7 -96°; C5-O6-C7-O8 -2°; C9-C10-C12-Cl13 57°	1.77
4	C2-C3-C4-C5 128°; C3-C4-C5-O6 -59°; C4-C5-O6-C7 -96°; C5-O6-C7-O8 -2°; C9-C10-C12-Cl13 56°	2.28
5	C2-C3-C4-C5 102°; C3-C4-C5-O6 -69°; C4-C5-O6-C7 174°; C5-O6-C7-O8 -1°; C9-C10-C12-Cl13 -173°	2.79